Tautomeric equilibria, calculated (gas phase, 298.15 K, ±1.7 kJ/mol):

tautomer A,tautomer B,ΔH (A to B) (kJ/mol),ΔG (A to B) (kJ/mol),B at equilibrium (%)
CCCC(=O)N(C)CC,CCC=C(O)N(C)CC,102.6,104.5,<1
CC(=O)c1ncncn1,C=C(O)c1ncncn1,10.8,14.9,<1
O=CC1CC(S)CO1,OC=C1CC(S)CO1,16.5,16.2,<1